# Electron affinities of radicals (calculated, isolated molecules, 298.15 K, machine-learned potential, ±0.5 kcal/mol)

radical,anion,electron affinity (kcal/mol)
COC(=O)[C]1CCC(CO)C1,COC(=O)[C-]1CCC(CO)C1,36.7
COC(=O)C1CCC(C[O])C1,COC(=O)C1CCC(C[O-])C1,48.7
COC(=O)[C]1CCC(Cl)C1,COC(=O)[C-]1CCC(Cl)C1,38.1
COC(=O)[C]1CCC(NC(C)=O)C1,COC(=O)[C-]1CCC(NC(C)=O)C1,40.3
COC(=O)C1CCC([N]C(C)=O)C1,COC(=O)C1CCC([N-]C(C)=O)C1,66.2
[CH2]C(=O)NC1CCC(C(=O)OC)C1,[CH2-]C(=O)NC1CCC(C(=O)OC)C1,35.8